**Conformers (calculated, isolated molecules, atoms numbered as in the SMILES, hydrogens last, machine-learned potential, ±0.1 kcal/mol)**

C=Cc1c(Cc2nncs2)ccnc1C:

conformer: shape | energy above the lowest (kcal/mol)
- 1: C1-C2-C3-C4 -136°; C3-C4-C5-C6 -79°; C4-C5-C6-N7 126° | 0.00
- 2: C1-C2-C3-C4 -49°; C3-C4-C5-C6 -138°; C4-C5-C6-N7 -104° | 0.29
- 3: C1-C2-C3-C4 -51°; C3-C4-C5-C6 -130°; C4-C5-C6-N7 -105° | 0.36
- 4: C1-C2-C3-C4 -56°; C3-C4-C5-C6 121°; C4-C5-C6-N7 107° | 0.39
- 5: C1-C2-C3-C4 59°; C3-C4-C5-C6 61°; C4-C5-C6-N7 -149° | 0.53

CCCOCOCC1CC1:

- 1: C1-C2-C3-O4 -63°; C2-C3-O4-C5 176°; C3-O4-C5-O6 -66°; O4-C5-O6-C7 -58°; C5-O6-C7-C8 -62° | 0.00
- 2: C1-C2-C3-O4 -62°; C2-C3-O4-C5 178°; C3-O4-C5-O6 66°; O4-C5-O6-C7 68°; C5-O6-C7-C8 180° | 0.23
- 3: C1-C2-C3-O4 -62°; C2-C3-O4-C5 178°; C3-O4-C5-O6 66°; O4-C5-O6-C7 68°; C5-O6-C7-C8 -87° | 0.47
- 4: C1-C2-C3-O4 -61°; C2-C3-O4-C5 -90°; C3-O4-C5-O6 74°; O4-C5-O6-C7 71°; C5-O6-C7-C8 -178° | 0.86

c1cc2c(c(N[C@]34CSC[C@@H]3CCCS4)c1)CCCC2:

- 1: C4-C5-N6-C7 139°; C5-N6-C7-C8 -42°; N6 on C7 axial; C8 on C7 equatorial; C10 on C11 equatorial | 0.00
- 2: C4-C5-N6-C7 -178°; C5-N6-C7-C8 -67°; N6 on C7 axial; C8 on C7 equatorial; C10 on C11 equatorial | 0.96
- 3: C4-C5-N6-C7 134°; C5-N6-C7-C8 -38°; N6 on C7 axial; C8 on C7 equatorial; C10 on C11 equatorial | 3.79

NN[C@H]1CC[C@H](/N=C/OC(=O)c2cnoc2)SC1:

- 1: H19-N1-N2-C3 88°; N1-N2-C3-C4 164°; C5-C6-N7-C8 -123°; N7-C8-O9-C10 -178°; C8-O9-C10-O11 1°; N2 on C3 equatorial; N7 on C6 equatorial | 0.00
- 2: H19-N1-N2-C3 88°; N1-N2-C3-C4 70°; C5-C6-N7-C8 130°; N7-C8-O9-C10 180°; C8-O9-C10-O11 0°; N2 on C3 equatorial; N7 on C6 equatorial | 1.13
- 3: H19-N1-N2-C3 88°; N1-N2-C3-C4 69°; C5-C6-N7-C8 -121°; N7-C8-O9-C10 -178°; C8-O9-C10-O11 2°; N2 on C3 equatorial; N7 on C6 equatorial | 1.21
- 4: H19-N1-N2-C3 151°; N1-N2-C3-C4 62°; C5-C6-N7-C8 131°; N7-C8-O9-C10 177°; C8-O9-C10-O11 -2°; N2 on C3 equatorial; N7 on C6 equatorial | 1.41
- 5: H19-N1-N2-C3 -32°; N1-N2-C3-C4 65°; C5-C6-N7-C8 -123°; N7-C8-O9-C10 -177°; C8-O9-C10-O11 2°; N2 on C3 equatorial; N7 on C6 equatorial | 1.60